# Conformers, computed (isolated molecules, atoms numbered as in the SMILES, hydrogens last, ±0.1 kcal/mol)

## C=CCO/C=C/C#N

| conformer | shape | relative energy (kcal/mol) |
| --- | --- | --- |
| 1 | C1-C2-C3-O4 125°; C2-C3-O4-C5 178°; C3-O4-C5-C6 1° | 0.00 |
| 2 | C1-C2-C3-O4 133°; C2-C3-O4-C5 -76°; C3-O4-C5-C6 1° | 0.40 |
| 3 | C1-C2-C3-O4 122°; C2-C3-O4-C5 -70°; C3-O4-C5-C6 179° | 0.90 |
| 4 | C1-C2-C3-O4 122°; C2-C3-O4-C5 80°; C3-O4-C5-C6 -1° | 1.04 |
| 5 | C1-C2-C3-O4 -1°; C2-C3-O4-C5 179°; C3-O4-C5-C6 177° | 1.74 |

## C=CCO/C=C\C#N

| conformer | shape | relative energy (kcal/mol) |
| --- | --- | --- |
| 1 | C1-C2-C3-O4 -125°; C2-C3-O4-C5 68°; C3-O4-C5-C6 -179° | 0.00 |
| 2 | C1-C2-C3-O4 1°; C2-C3-O4-C5 -179°; C3-O4-C5-C6 -1° | 0.08 |
| 3 | C1-C2-C3-O4 -131°; C2-C3-O4-C5 77°; C3-O4-C5-C6 13° | 0.13 |
| 4 | C1-C2-C3-O4 10°; C2-C3-O4-C5 78°; C3-O4-C5-C6 1° | 0.31 |
| 5 | C1-C2-C3-O4 116°; C2-C3-O4-C5 81°; C3-O4-C5-C6 1° | 0.73 |